Calculated conformers (isolated molecules, atoms numbered as in the SMILES, hydrogens last, from a machine-learned potential, ±0.1 kcal/mol)

C[C@@H]1CC[C@H]2CCCCC[C@@]2(S(=O)(=O)[C@H]2CCC[C@H](Cl)N2)C1:

conformer: shape, relative energy (kcal/mol)
- 1: C10-C11-S12-O13 -72°; C11-S12-C15-C16 77°, 0.00
- 2: C10-C11-S12-O13 179°; C11-S12-C15-C16 109°, 0.28
- 3: C10-C11-S12-O13 -175°; C11-S12-C15-C16 -54°; hydrogen bond N21-H···O14 2.30 Å, 1.98
- 4: C10-C11-S12-O13 76°; C11-S12-C15-C16 176°; C1 on C2 equatorial; C6 on C5 equatorial; C10 on C11 axial; S12 on C11 equatorial; S12 on C15 axial; Cl20 on C19 equatorial, 2.30

C[C@@H]1CC[C@@H]2CCN[C@H](NC(=O)N[C@H]3CO[C@@H](C(=O)O)C3)[C@H]21:

- 1: N8-C9-N10-C11 -69°; C9-N10-C11-O12 -148°; N10-C11-N13-C14 -170°; C11-N13-C14-C15 86°; O16-C17-C18-O19 29°; C4 on C5 equatorial; N10 on C9 equatorial; C2 on C22 equatorial; hydrogen bond N13-H···N8 2.07 Å, 0.00
- 2: N8-C9-N10-C11 66°; C9-N10-C11-O12 156°; N10-C11-N13-C14 -173°; C11-N13-C14-C15 67°; O16-C17-C18-O19 171°; hydrogen bond N13-H···N8 1.95 Å; hydrogen bond O20-H···O16 1.89 Å, 1.07
- 3: N8-C9-N10-C11 68°; C9-N10-C11-O12 -10°; N10-C11-N13-C14 160°; C11-N13-C14-C15 -180°; O16-C17-C18-O19 26°; hydrogen bond N13-H···O19 2.18 Å, 4.06
- 4: N8-C9-N10-C11 78°; C9-N10-C11-O12 138°; N10-C11-N13-C14 168°; C11-N13-C14-C15 141°; O16-C17-C18-O19 -180°; hydrogen bond N13-H···N8 2.07 Å, 5.86
- 5: N8-C9-N10-C11 137°; C9-N10-C11-O12 13°; N10-C11-N13-C14 -166°; C11-N13-C14-C15 77°; O16-C17-C18-O19 45°; hydrogen bond N13-H···O19 2.08 Å, 6.09

C[C@@H]1CC[C@@H]2CCN[C@@]21C(F)(F)F:

- 1: N8-C9-C10-F11 -63°, 0.00
- 2: N8-C9-C10-F11 62°, 3.30

C[C@@H]1CC[C@@H]2CCN[C@]21C(F)(F)F:

- 1: N8-C9-C10-F11 178°, 0.00
- 2: N8-C9-C10-F11 -58°, 2.31